Reaction energies (calculated, gas phase, 298.15 K, ±0.7 kcal/mol):

| reaction | heat of reaction (kcal/mol) | Gibbs energy of reaction (kcal/mol) |
| --- | --- | --- |
| C#CCC(CO)C(N)=O + C (methane) ⇌ C#CC (propyne) + CC(CO)C(N)=O | 3.2 | 1.2 |
| C#CCC(CO)C(N)=O ⇌ C#CCC(=C)C(N)=O + O (water) | 10.5 | -1.5 |
| FCCOc1ncn[nH]1 + O[N+](=O)[O-] (nitric acid) ⇌ O=[N+]([O-])c1n[nH]c(OCCF)n1 + O (water) | -22.4 | -21.0 |
| FCCOc1ncn[nH]1 + ClCl (chlorine) ⇌ FCCOc1nc(Cl)n[nH]1 + Cl (hydrogen chloride) | -26.9 | -26.3 |
| CC(=O)NCCc1cccc(O)c1 + O[N+](=O)[O-] (nitric acid) ⇌ CC(=O)NCCc1cc(O)cc([N+](=O)[O-])c1 + O (water) | -30.1 | -28.7 |
| CC(=O)NCCc1cccc(O)c1 + O (water) ⇌ CC(=O)O (acetic acid) + NCCc1cccc(O)c1 | 6.3 | 4.8 |
| CS(=O)(=O)OCC=CCO + Cl (hydrogen chloride) ⇌ CS(=O)(=O)OCCC(Cl)CO | -16.3 | -6.3 |
| CS(=O)(=O)OCC=CCO + [H][H] (hydrogen) ⇌ CS(=O)(=O)OCCCCO | -28.8 | -20.6 |
| CSN1CCC(C2CC2)CC1 + [H][H] (hydrogen) ⇌ CSN1CCC(C(C)C)CC1 | -35.9 | -27.9 |
| CSN1CCC(C2CC2)CC1 + ClCl (chlorine) ⇌ CSN1CCC(Cl)(C2CC2)CC1 + Cl (hydrogen chloride) | -33.0 | -31.7 |
| CCc1cc(OC(C)=O)ccc1C#N + ClCl (chlorine) ⇌ CCc1cc(OC(C)=O)c(Cl)cc1C#N + Cl (hydrogen chloride) | -27.2 | -26.5 |
| CCc1cc(OC(C)=O)ccc1C#N + O (water) ⇌ CC(=O)O (acetic acid) + CCc1cc(O)ccc1C#N | -2.9 | -4.1 |